Computed positions (Å) and forces (eV/Å, ±0.009), a distorted molecule. Atoms in the order of the SMILES, hydrogens last

## N[C@H](O)C(=O)CO

Energy above the relaxed shape: 1.50 eV

14
positions, forces
N -1.33 -0.03 -0.79 1.08 -2.41 -0.29
C -0.02 0.67 -0.69 -2.80 -3.23 -1.56
O 0.42 0.96 -1.90 4.05 0.15 -1.68
C 0.87 -0.11 0.10 4.90 -6.34 1.97
O 2.02 -0.56 -0.26 -3.86 2.60 0.10
C 0.42 -0.73 1.48 0.03 3.15 -0.36
O -0.78 -0.17 1.99 -1.24 -0.62 -1.81
H -1.12 -0.95 -1.35 -0.88 2.46 1.10
H -1.98 0.56 -1.30 0.25 -0.21 -0.13
H -0.15 1.39 -0.02 -1.19 4.63 2.34
H 1.37 0.57 -1.83 -1.63 0.93 -1.01
H 0.40 -1.79 1.40 0.00 -0.92 -0.25
H 1.21 -0.40 2.15 -0.11 -0.44 0.02
H -1.46 -0.27 1.23 1.42 0.25 1.57